Geometry, computed (gas phase, Å, at the energy minimum)

Cc1nncc(NO)c1C/N=C/c1cnc2c(c1)CCCC2, C16H19N5O

41
C16H19N5O
C -3.7377 3.3089 1.7095
C -4.0001 1.8332 1.6191
N -4.7618 1.3422 2.6032
N -5.0567 0.0463 2.6257
C -4.6011 -0.7557 1.6734
C -3.8068 -0.3070 0.6144
N -3.3936 -1.1354 -0.4278
O -3.4401 -2.5090 -0.0821
C -3.4883 1.0454 0.5831
C -2.6449 1.6036 -0.5332
N -1.3788 0.8843 -0.6103
C -0.3145 1.5671 -0.4698
C 1.0206 0.9695 -0.5028
C 2.1411 1.7840 -0.3602
N 3.3912 1.3296 -0.3673
C 3.5843 0.0141 -0.5226
C 2.5263 -0.8973 -0.6791
C 1.2335 -0.3971 -0.6643
C 2.7775 -2.3725 -0.8740
C 4.1712 -2.7918 -0.4265
C 5.2091 -1.8545 -1.0284
C 5.0177 -0.4438 -0.4881
H -4.1118 3.8365 0.8323
H -2.6711 3.5188 1.7955
H -4.2420 3.6922 2.5910
H -4.8732 -1.7956 1.7587
H -2.4395 -0.9162 -0.7004
H -4.0580 -2.8756 -0.7192
H -3.1693 1.4425 -1.4796
H -2.4933 2.6775 -0.4063
H -0.3528 2.6512 -0.3132
H 2.0213 2.8545 -0.2328
H 0.3852 -1.0613 -0.7716
H 2.0100 -2.9399 -0.3462
H 2.6609 -2.6061 -1.9366
H 4.2368 -2.7514 0.6640
H 4.3584 -3.8239 -0.7224
H 6.2195 -2.1991 -0.8097
H 5.1004 -1.8520 -2.1164
H 5.6184 0.2845 -1.0316
H 5.3516 -0.4007 0.5527

Rotational constants (GHz): 0.567, 0.121, 0.107

Cc1nncc(NO)c1C/N=C\c1cnc2c(c1)CCCC2, C16H19N5O

41
C16H19N5O
C 2.1302 -1.5544 1.2301
C 0.6467 -1.3708 1.3569
N -0.0780 -2.2163 0.6205
N -1.4099 -2.1592 0.6654
C -1.9897 -1.3063 1.4888
C -1.2953 -0.3845 2.2842
N -2.0382 0.5534 3.0013
O -1.4917 0.8875 4.2637
C 0.0886 -0.3740 2.1809
C 0.9629 0.6757 2.8297
N 0.3955 2.0367 2.7557
C 0.1471 2.5361 1.6083
C 0.3937 1.8786 0.3021
C 1.6833 1.6755 -0.1797
N 1.9532 0.9734 -1.2780
C 0.9351 0.4199 -1.9491
C -0.4058 0.6045 -1.5784
C -0.6616 1.3648 -0.4452
C -1.5372 -0.0543 -2.3268
C -1.1166 -0.5678 -3.6971
C 0.1842 -1.3499 -3.5738
C 1.3085 -0.4189 -3.1411
H 2.5854 -0.7313 0.6780
H 2.6079 -1.6151 2.2075
H 2.3162 -2.4747 0.6847
H -3.0734 -1.3372 1.5067
H -2.9766 0.2299 3.1873
H -0.9935 1.7002 4.0697
H 1.9428 0.6631 2.3570
H 1.1044 0.4499 3.8846
H -0.3178 3.5196 1.6036
H 2.5358 2.0878 0.3487
H -1.6831 1.5101 -0.1116
H -2.3707 0.6459 -2.4086
H -1.8886 -0.8969 -1.7235
H -0.9701 0.2718 -4.3826
H -1.9083 -1.1900 -4.1136
H 0.0576 -2.1418 -2.8309
H 0.4433 -1.8274 -4.5185
H 2.2159 -0.9685 -2.8937
H 1.5677 0.2551 -3.9629

Rotational constants (GHz): 0.501, 0.249, 0.226